Calculated tautomeric equilibria (gas phase, 298.15 K, from a machine-learned potential, ±1.9 kJ/mol)

tautomer A	tautomer B	ΔH (A to B) (kJ/mol)	ΔG (A to B) (kJ/mol)	B at equilibrium (%)
CC(C)CC(=O)NCC(C)(C)C	CC(C)CC(O)=NCC(C)(C)C	60.6	60.5	<1
CC(C)CC(=O)NCC(C)(C)C	CC(C)C=C(O)NCC(C)(C)C	112.9	112.5	<1
CC(=CC(N)=O)C(=O)O	CC(=CC(=N)O)C(=O)O	51.7	48.8	<1
O=C(Cc1ccccc1)c1cccc(CO)c1	OCc1cccc(C(O)=Cc2ccccc2)c1	32.8	32.4	<1
Nc1cccnc1O	Nc1ccc[nH]c1=O	-10.6	-10.5	99
CC#CCC(=O)OOC	CC#CC=C(O)OOC	66.4	67.0	<1
COC(=O)C1CCC([N+](=O)[O-])CC1	COC(O)=C1CCC([N+](=O)[O-])CC1	114.6	113.1	<1
COC(=O)C1CCC([N+](=O)[O-])CC1	COC(O)=C1CCC(=[N+]([O-])O)CC1	165.6	163.3	<1
COC(=O)C1CCC([N+](=O)[O-])CC1	COC(=O)C1CCC(=[N+]([O-])O)CC1	51.3	52.4	<1
CC(=O)Nc1cc(Cl)[nH]n1	C=C(O)NC1=NN=C(Cl)C1	147.9	151.4	<1
CC(=O)Nc1cc(Cl)[nH]n1	CC(=O)N=c1cc(Cl)[nH][nH]1	76.0	78.8	<1
CC(=O)Nc1cc(Cl)[nH]n1	CC(O)=Nc1cc(Cl)[nH]n1	27.0	31.2	<1
CC(=O)Nc1cc(Cl)[nH]n1	CC(O)=NC1=NN=C(Cl)C1	78.2	82.2	<1
CN(C)C(O)CC=O	CN(C)C(O)C=CO	27.4	29.1	<1
COc1nnoc1C(N)=O	COc1nnoc1C(=N)O	49.4	51.4	<1
CN(C)CC(=O)c1cccc(S(C)(=O)=O)c1	CN(C)C=C(O)c1cccc(S(C)(=O)=O)c1	21.4	20.8	<1
COCOC(=O)C(N)O	COCOC(O)C(=N)O	38.8	39.8	<1
COCOC(=O)C(N)O	COCOC(O)=C(N)O	104.3	104.0	<1
COCOC(=O)C(N)O	COCOC(O)C(N)=O	-12.0	-10.5	99
CC(=O)N1CCC(S(C)(=O)=O)CC1	C=C(O)N1CCC(S(C)(=O)=O)CC1	105.9	108.1	<1